Reaction enthalpies from bond strengths (computed, isolated molecules, 298.15 K, bond dissociation enthalpies in kJ/mol, machine-learned potential, ±2 kJ/mol)

C=C(C)CC(Cl)C(C)=O + O (water) → CC(=O)O (acetic acid) + C=C(C)CCCl; broken C-C in C=C(C)CC(Cl)C(C)=O 333, O-H in O (water) 496; formed C-O in CC(=O)O (acetic acid) 457, C-H in C=C(C)CCCl 407; ΔH 829 - 864 = -35 kJ/mol